Vibrations of C=C(NC(=O)[C@@H]1CC[C@@H](CCO)C1)c1nsc(O)c1S, C13H18N2O3S2, computed (gas phase, harmonic):

Vibrational wavenumbers, cm⁻¹: 22, 28, 36, 45, 58, 75, 96, 108, 115, 159, 169, 209, 212, 238, 249, 253, 275, 283, 305, 310, 341, 361, 401, 440, 448, 483, 499, 503, 527, 551, 565, 627, 642, 668, 672, 685, 716, 761, 783, 818, 843, 848, 878, 888, 900, 904, 928, 947, 950, 952, 976, 1005, 1014, 1025, 1040, 1091, 1099, 1110, 1125, 1153, 1182, 1203, 1210, 1246, 1251, 1280, 1289, 1303, 1308, 1319, 1332, 1358, 1358, 1377, 1382, 1388, 1417, 1421, 1422, 1447, 1457, 1480, 1493, 1502, 1516, 1518, 1541, 1572, 1684, 1746, 2665, 3005, 3014, 3026, 3027, 3036, 3052, 3052, 3090, 3095, 3101, 3103, 3121, 3201, 3307, 3572, 3653, 3837
Zero-point energy: 8.268 eV
Entropy at 298.15 K (vibrations below 60 cm^-1 counted as 60): 620.8 J/(mol K)
Rotational constants (GHz): 0.405, 0.195, 0.138